## Reaction energies, computed (isolated molecules, 298.15 K, machine-learned potential, ±3 kJ/mol)

reaction: reaction enthalpy (kJ/mol)
CC(=O)Nc1cnc(C(C)=O)cn1 + water (O) → acetic acid (CC(=O)O) + CC(=O)c1cnc(N)cn1: 0.0
CC(=O)Nc1cnc(C(C)=O)cn1 + methylamine (CN) → CN=C(C)c1cnc(NC(C)=O)cn1 + water (O): -6.1
CC(=O)Nc1cnc(C(C)=O)cn1 + chlorine (ClCl) → CC(=O)Nc1cnc(C(C)=O)c(Cl)n1 + hydrogen chloride (Cl): -104.7
CC(=O)Nc1cnc(C(C)=O)cn1 + methane (C) → ethane (CC) + CC(=O)c1cnc(NC=O)cn1: 38.7
CC(=O)Nc1cnc(C(C)=O)cn1 + nitric acid (O[N+](=O)[O-]) → CC(=O)Nc1cnc(C(C)=O)c([N+](=O)[O-])n1 + water (O): -89.7
CC(=O)Nc1cnc(C(C)=O)cn1 + nitric acid (O[N+](=O)[O-]) → CC(=O)Nc1ncc(C(C)=O)nc1[N+](=O)[O-] + water (O): -92.6
CC(=O)Nc1cnc(C(C)=O)cn1 + chlorine (ClCl) → CC(=O)Nc1ncc(C(C)=O)nc1Cl + hydrogen chloride (Cl): -113.9
CC(=O)Nc1cnc(C(N)=O)cn1 + nitric acid (O[N+](=O)[O-]) → CC(=O)Nc1cnc(C(N)=O)c([N+](=O)[O-])n1 + water (O): -86.7
CC(=O)Nc1cnc(C(N)=O)cn1 + chlorine (ClCl) → NC(=O)c1cnc(NC(=O)CCl)cn1 + hydrogen chloride (Cl): -107.9
CC(=O)Nc1cnc(C(N)=O)cn1 + chlorine (ClCl) → CC(=O)Nc1cnc(C(N)=O)c(Cl)n1 + hydrogen chloride (Cl): -102.1
CC(=O)Nc1cnc(C(N)=O)cn1 + nitric acid (O[N+](=O)[O-]) → CC(=O)Nc1ncc(C(N)=O)nc1[N+](=O)[O-] + water (O): -92.1
CC(=O)Nc1cnc(C(N)=O)cn1 + water (O) → CC(=O)Nc1cnc(C(=O)O)cn1 + ammonia (N): 17.4
CC(=O)Nc1cnc(C(N)=O)cn1 + water (O) → acetic acid (CC(=O)O) + NC(=O)c1cnc(N)cn1: 1.5
CC(=O)Nc1cnc(C(N)=O)cn1 + chlorine (ClCl) → CC(=O)Nc1ncc(C(N)=O)nc1Cl + hydrogen chloride (Cl): -112.4
CC(=O)Nc1cnc(CN)cn1 + nitric acid (O[N+](=O)[O-]) → CC(=O)Nc1ncc(CN)nc1[N+](=O)[O-] + water (O): -96.0
CC(=O)Nc1cnc(CN)cn1 + chlorine (ClCl) → CC(=O)Nc1cnc(C(N)Cl)cn1 + hydrogen chloride (Cl): -144.2
CC(=O)Nc1cnc(CN)cn1 + chlorine (ClCl) → CC(=O)Nc1cnc(CN)c(Cl)n1 + hydrogen chloride (Cl): -126.1
CC(=O)Nc1cnc(CN)cn1 + chlorine (ClCl) → NCc1cnc(NC(=O)CCl)cn1 + hydrogen chloride (Cl): -109.3
CC(=O)Nc1cnc(CN)cn1 + water (O) → acetic acid (CC(=O)O) + NCc1cnc(N)cn1: 7.6
CC(=O)Nc1cnc(CN)cn1 + chlorine (ClCl) → CC(=O)Nc1ncc(CN)nc1Cl + hydrogen chloride (Cl): -115.8
CC(=O)Nc1cnc(CN)cn1 + nitric acid (O[N+](=O)[O-]) → CC(=O)Nc1cnc(CN)c([N+](=O)[O-])n1 + water (O): -108.7